# Computed bonds broken and formed (isolated molecules, 298.15 K, bond dissociation enthalpies in kcal/mol, ±0.6 kcal/mol)

CCC(O)C(=O)OCN + N (ammonia) -> NCOC(=O)C(O)CN + C (methane): ΔH 5.7 kcal/mol
  broken: C-C in CCC(O)C(=O)OCN 91.2, N-H in N (ammonia) 107.2
  formed: C-N in NCOC(=O)C(O)CN 88.0, C-H in C (methane) 104.7

CC(C)(C)C(Cl)Cc1ccncc1 + N (ammonia) -> NC(Cl)Cc1ccncc1 + CC(C)C (isobutane): ΔH 5.0 kcal/mol
  broken: C-C in CC(C)(C)C(Cl)Cc1ccncc1 84.9, N-H in N (ammonia) 107.2
  formed: C-N in NC(Cl)Cc1ccncc1 90.3, C-H in CC(C)C (isobutane) 96.8

CC(=O)Oc1cnc([N+](=O)[O-])nc1 + Br (hydrogen bromide) -> CBr (bromomethane) + O=COc1cnc([N+](=O)[O-])nc1: ΔH 14.0 kcal/mol
  broken: C-C in CC(=O)Oc1cnc([N+](=O)[O-])nc1 97.7, Br-H in Br (hydrogen bromide) 87.2
  formed: C-Br in CBr (bromomethane) 70.2, C-H in O=COc1cnc([N+](=O)[O-])nc1 100.7